Tautomeric equilibria (calculated, isolated molecules, 298.15 K, ±0.02 eV):

tautomer A: tautomer B | ΔH (A to B) (eV) | ΔG (A to B) (eV)
C=C(O)OCOC(=O)CC=O: CC(=O)OCOC(=O)CC=O | -1.106 | -1.149
CC(=O)OCOC(O)=CC=O: CC(=O)OCOC(=O)CC=O | -0.318 | -0.364
CC(=O)OCOC(=O)C=CO: CC(=O)OCOC(=O)CC=O | 0.135 | 0.111
C=C(O)c1cscc1CC: CCc1cscc1C(C)=O | -0.585 | -0.597
CCCOC(O)C(O)=Cc1ccccc1: CCCOC(=O)C(O)Cc1ccccc1 | -0.968 | -0.960
CCCOC(O)=C(O)Cc1ccccc1: CCCOC(=O)C(O)Cc1ccccc1 | -1.171 | -1.138
CCCOC(O)C(=O)Cc1ccccc1: CCCOC(=O)C(O)Cc1ccccc1 | -0.629 | -0.612
Cc1cnc(CN)[nH]1: Cc1c[nH]c(CN)n1 | -0.028 | -0.026
C=C(O)NCC=[N+]=[N-]: CC(=O)NCC=[N+]=[N-] | -1.069 | -1.114
CC(O)=NCC=[N+]=[N-]: CC(=O)NCC=[N+]=[N-] | -0.589 | -0.605
C=C(O)CNC(=C(O)O)C(C)(C)C: CC(=O)CNC(C(=O)O)C(C)(C)C | -1.574 | -1.600
CC(O)=CNC(=C(O)O)C(C)(C)C: CC(=O)CNC(C(=O)O)C(C)(C)C | -1.440 | -1.419
CC(O)=CNC(C(=O)O)C(C)(C)C: CC(=O)CNC(C(=O)O)C(C)(C)C | -0.328 | -0.326
C=C(O)CNC(C(=O)O)C(C)(C)C: CC(=O)CNC(C(=O)O)C(C)(C)C | -0.418 | -0.441
NCC(N)C(O)=NCCc1ccccc1: NCC(N)C(=O)NCCc1ccccc1 | -0.561 | -0.563
N=CC(N)C(O)NCCc1ccccc1: NCC(N)C(=O)NCCc1ccccc1 | -1.056 | -1.043
NCC(N)=C(O)NCCc1ccccc1: NCC(N)C(=O)NCCc1ccccc1 | -1.183 | -1.154
NC=C(N)C(O)NCCc1ccccc1: NCC(N)C(=O)NCCc1ccccc1 | -1.117 | -1.109
O=C1C=CC(=O)C(=O)C1: O=C1C=CC(=O)C(O)=C1 | -0.363 | -0.320
O=C1C=CC(O)=CC1=O: O=C1C=CC(=O)C(O)=C1 | -0.451 | -0.429
N#CCC=NC(O)=CCO: N#CCC=NC(=O)CCO | -0.485 | -0.503
C=C(O)OCO[N+](=O)[O-]: CC(=O)OCO[N+](=O)[O-] | -1.114 | -1.141
C=C(C)C=CC(=N)O: C=C(C)C=CC(N)=O | -0.464 | -0.520
CN(C)c1ccncc1C(=N)O: CN(C)c1ccncc1C(N)=O | -0.527 | -0.532